**Isomers, calculated (gas phase, 298.15 K)**

C8H16N2O (±0.2 kcal/mol):

isomer               enthalpy above the lowest of these (kcal/mol)
C=C(CN)CO/C=C/N(C)C  0.0
C=C(CN)CO/C=C\N(C)C  0.6

C9H15NO3Si (±0.2 kcal/mol):

isomer                                      enthalpy above the lowest of these (kcal/mol)
CC(=O)[C@@H]1C(=O)NC(=O)[C@H]1[Si](C)(C)C   0.0
CC(=O)[C@@H]1C(=O)NC(=O)[C@@H]1[Si](C)(C)C  3.0

C4H6BrNO3 (±0.4 kcal/mol):

isomer                             enthalpy above the lowest of these (kcal/mol)
N[C@@H](Br)C(=O)OCC=O              0.0
N[C@@H](C=O)C(=O)OCBr              4.2
O=C(O)[C@@H](Br)N[C@@H]1CO1        15.2
O=[N+]([O-])[C@@H]1CO[C@@H](Br)C1  62.1
O=[N+]([O-])[C@@H]1C[C@@H](Br)CO1  62.5

C14H13N7O2 (±0.3 kcal/mol):

isomer                                    enthalpy above the lowest of these (kcal/mol)
NN/C(=C/c1[nH]ncc1OC(=O)c1ccccc1)n1ccnn1  0.0
NN/C(=C\c1[nH]ncc1OC(=O)c1ccccc1)n1ccnn1  0.8

C4H6FN (±0.3 kcal/mol):

isomer              enthalpy above the lowest of these (kcal/mol)
NC1=C[C@@H](F)C1    0.0
N[C@@H]1C=C(F)C1    7.8
C=CN1C[C@@H]1F      15.7
C=C[C@@H]1C[N@@]1F  54.0

C9H7NO2S (±0.6 kcal/mol):

isomer                         enthalpy above the lowest of these (kcal/mol)
O=C(O)c1cccc2cc(S)[nH]c12      0.0
O=C(O)c1cc2cccc(S)c2[nH]1      1.4
O=C(O)c1c[nH]c2cc(S)ccc12      2.6
O=C(O)c1ccc2c(S)c[nH]c2c1      3.4
O=C(O)c1ccc(-c2cccs2)[nH]1     10.8
NC(=O)c1cc2ccc(S)cc2o1         14.8
NC(=O)c1ccc2cc(S)oc2c1         16.3
CC(=O)Oc1cc(S)ccc1C#N          23.6
NC(=O)c1ccc(-c2cccs2)o1        24.4
NC(=O)c1ccc(-c2ccco2)s1        26.4
Sc1cc(Oc2ccccc2)no1            70.5
c1csc(-c2cc([C@@H]3CO3)no2)c1  88.0

C12H13NO2 (±0.2 kcal/mol):

isomer                     enthalpy above the lowest of these (kcal/mol)
CC(=O)C/N=C/C=C/Oc1ccccc1  0.0
CC(=O)C/N=C/C=C\Oc1ccccc1  0.3
CC(=O)C/N=C\C=C\Oc1ccccc1  2.7
CC(=O)C/N=C\C=C/Oc1ccccc1  3.2

C7H9N (±0.18 kcal/mol):

isomer                       enthalpy above the lowest of these (kcal/mol)
N#C[C@@H]1[C@H]2CCC[C@@H]12  0.0
N#C[C@H]1[C@H]2CCC[C@@H]12   2.6